## Conformers, calculated (gas phase, atoms numbered as in the SMILES, hydrogens last, ±0.1 kcal/mol)

### C[S@@](=O)c1cc([Si](C)(C)C)[nH]n1

conformer,shape,relative energy (kcal/mol)
1,C1-S2-C4-C5 -120°; C5-C6-Si7-C8 77°,0.00
2,C1-S2-C4-C5 -127°; C5-C6-Si7-C8 177°,0.00
3,C1-S2-C4-C5 -120°; C5-C6-Si7-C8 -101°,0.14

### CC(=O)N/C=C\O

conformer,shape,relative energy (kcal/mol)
1,C1-C2-N4-C5 177°; C2-N4-C5-C6 28°; C5-C6-O7-H14 -22°; hydrogen bond O7-H···O3 1.68 Å,0.00
2,C1-C2-N4-C5 -179°; C2-N4-C5-C6 -180°; C5-C6-O7-H14 -179°,2.95
3,C1-C2-N4-C5 0°; C2-N4-C5-C6 180°; C5-C6-O7-H14 179°,5.10
4,C1-C2-N4-C5 169°; C2-N4-C5-C6 160°; C5-C6-O7-H14 -22°,5.79
5,C1-C2-N4-C5 0°; C2-N4-C5-C6 180°; C5-C6-O7-H14 0°,7.87

### COC/C=C(/c1noc(C(F)(F)F)n1)[N+](=O)[O-]

conformer,shape,relative energy (kcal/mol)
1,C1-O2-C3-C4 179°; O2-C3-C4-C5 161°; C4-C5-C6-N7 -168°; O8-C9-C10-F11 52°; C4-C5-N15-O16 39°,0.00
2,C1-O2-C3-C4 180°; O2-C3-C4-C5 159°; C4-C5-C6-N7 -169°; O8-C9-C10-F11 -74°; C4-C5-N15-O16 40°,0.03
3,C1-O2-C3-C4 -74°; O2-C3-C4-C5 160°; C4-C5-C6-N7 40°; O8-C9-C10-F11 46°; C4-C5-N15-O16 -149°,0.35
4,C1-O2-C3-C4 -74°; O2-C3-C4-C5 121°; C4-C5-C6-N7 179°; O8-C9-C10-F11 59°; C4-C5-N15-O16 -88°,0.75

### COC/C=C(\c1noc(C(F)(F)F)n1)[N+](=O)[O-]

conformer,shape,relative energy (kcal/mol)
1,C1-O2-C3-C4 178°; O2-C3-C4-C5 150°; C4-C5-C6-N7 46°; O8-C9-C10-F11 -63°; C4-C5-N15-O16 18°,0.00
2,C1-O2-C3-C4 -72°; O2-C3-C4-C5 142°; C4-C5-C6-N7 48°; O8-C9-C10-F11 173°; C4-C5-N15-O16 18°,0.20
3,C1-O2-C3-C4 179°; O2-C3-C4-C5 -10°; C4-C5-C6-N7 -80°; O8-C9-C10-F11 -167°; C4-C5-N15-O16 -2°,0.28
4,C1-O2-C3-C4 -179°; O2-C3-C4-C5 10°; C4-C5-C6-N7 80°; O8-C9-C10-F11 -173°; C4-C5-N15-O16 -179°,0.29
5,C1-O2-C3-C4 -73°; O2-C3-C4-C5 125°; C4-C5-C6-N7 -61°; O8-C9-C10-F11 -172°; C4-C5-N15-O16 167°,0.50

### NCCOCBr

conformer,shape,relative energy (kcal/mol)
1,H7-N1-C2-C3 -64°; N1-C2-C3-O4 64°; C2-C3-O4-C5 -171°; C3-O4-C5-Br6 -73°,0.00
2,H7-N1-C2-C3 -56°; N1-C2-C3-O4 64°; C2-C3-O4-C5 -173°; C3-O4-C5-Br6 75°,0.35
3,H7-N1-C2-C3 -56°; N1-C2-C3-O4 62°; C2-C3-O4-C5 -173°; C3-O4-C5-Br6 -72°,0.47
4,H7-N1-C2-C3 61°; N1-C2-C3-O4 -66°; C2-C3-O4-C5 -179°; C3-O4-C5-Br6 -73°,0.56

### CCOC(=O)/C=C/NC(C)=O

conformer,shape,relative energy (kcal/mol)
1,C1-C2-O3-C4 180°; C2-O3-C4-O5 0°; O3-C4-C6-C7 180°; C6-C7-N8-C9 -180°; C7-N8-C9-C10 0°,0.00
2,C1-C2-O3-C4 180°; C2-O3-C4-O5 0°; O3-C4-C6-C7 -180°; C6-C7-N8-C9 180°; C7-N8-C9-C10 180°,0.05
3,C1-C2-O3-C4 180°; C2-O3-C4-O5 0°; O3-C4-C6-C7 180°; C6-C7-N8-C9 180°; C7-N8-C9-C10 -178°,0.08
4,C1-C2-O3-C4 82°; C2-O3-C4-O5 1°; O3-C4-C6-C7 180°; C6-C7-N8-C9 -180°; C7-N8-C9-C10 178°,0.11
5,C1-C2-O3-C4 180°; C2-O3-C4-O5 0°; O3-C4-C6-C7 0°; C6-C7-N8-C9 -180°; C7-N8-C9-C10 -178°,0.16